Reaction enthalpies from bond strengths, calculated (isolated molecules, 298.15 K, bond dissociation enthalpies in kJ/mol, machine-learned potential, ±2 kJ/mol)

O=Cc1cnc(CO)cn1 + chloromethane (CCl) → CC(O)c1cnc(C=O)cn1 + hydrogen chloride (Cl)
Broken: C-H in O=Cc1cnc(CO)cn1 319.8, C-Cl in chloromethane (CCl) 349.7
Formed: C-C in CC(O)c1cnc(C=O)cn1 286.9, H-Cl in hydrogen chloride (Cl) 431.1
ΔH = 669.5 - 718.0 = -48.5 kJ/mol

O=Cc1cnc(Cl)cn1 + water (O) → Oc1cnc(Cl)cn1 + formaldehyde (C=O)
Broken: C-C in O=Cc1cnc(Cl)cn1 392.9, O-H in water (O) 496.4
Formed: C-O in Oc1cnc(Cl)cn1 479.8, C-H in formaldehyde (C=O) 368.5
ΔH = 889.3 - 848.3 = 41.0 kJ/mol

O=[N+]([O-])c1cnc(-c2ccccc2)cn1 + hydrogen fluoride (F) → fluorobenzene (Fc1ccccc1) + O=[N+]([O-])c1cnccn1
Broken: C-C in O=[N+]([O-])c1cnc(-c2ccccc2)cn1 487.3, F-H in hydrogen fluoride (F) 570.3
Formed: C-F in fluorobenzene (Fc1ccccc1) 529.5, C-H in O=[N+]([O-])c1cnccn1 456.1
ΔH = 1057.6 - 985.6 = 72.0 kJ/mol

O=[N+]([O-])c1cnc(C(F)(F)F)cn1 + ammonia (N) → N[N+](=O)[O-] + FC(F)(F)c1cnccn1
Broken: N-C in O=[N+]([O-])c1cnc(C(F)(F)F)cn1 262.9, N-H in ammonia (N) 448.6
Formed: N-N in N[N+](=O)[O-] 215.4, C-H in FC(F)(F)c1cnccn1 452.6
ΔH = 711.5 - 668.0 = 43.5 kJ/mol

O=[N+]([O-])c1cnc(F)cn1 + chloromethane (CCl) → methane (C) + O=[N+]([O-])c1ncc(F)nc1Cl
Broken: H-C in O=[N+]([O-])c1cnc(F)cn1 464.5, C-Cl in chloromethane (CCl) 349.7
Formed: H-C in methane (C) 438.0, C-Cl in O=[N+]([O-])c1ncc(F)nc1Cl 375.3
ΔH = 814.2 - 813.3 = 0.9 kJ/mol

O=[N+]([O-])c1cnc(O)cn1 + water (O) → Oc1cnc(O)cn1 + O=[NH+][O-]
Broken: C-N in O=[N+]([O-])c1cnc(O)cn1 279.5, O-H in water (O) 496.4
Formed: C-O in Oc1cnc(O)cn1 475.9, N-H in O=[NH+][O-] 294.5
ΔH = 775.9 - 770.4 = 5.5 kJ/mol

OCc1cnc(-c2ccccc2)cn1 + methane (C) → ethanol (CCO) + c1ccc(-c2cnccn2)cc1
Broken: C-C in OCc1cnc(-c2ccccc2)cn1 408.8, C-H in methane (C) 438.0
Formed: C-C in ethanol (CCO) 363.9, C-H in c1ccc(-c2cnccn2)cc1 452.0
ΔH = 846.8 - 815.9 = 30.9 kJ/mol